## Calculated geometry (isolated molecules, Å, at the energy minimum)

32
C14H14Cl2O2
C 2.3764 1.6011 0.3422
H 0.9342 0.0247 -4.5436
Cl 3.0079 -0.6387 -3.6764
H -0.7601 -0.6960 2.6791
H -0.4165 -2.6629 1.6062
H -2.2934 0.9372 1.5471
H 1.7121 1.3159 -3.6187
C -1.4295 -2.6662 1.1983
C -1.6944 1.2149 2.4162
C 0.4230 0.4787 1.2849
H 1.7659 1.6748 2.4031
O -1.7862 -1.3619 0.7409
C 1.4518 0.2620 -3.6204
C 0.9412 0.3229 -1.1238
C 0.1144 -0.0457 -0.0172
H -2.1414 -2.9221 1.9773
H 2.7221 1.3839 -1.7397
C -1.2716 -1.3169 -1.5628
C -0.4532 0.3300 2.5052
H 3.2475 2.2200 0.5030
O -1.3634 2.5940 2.3872
C 2.0769 1.1406 -0.9095
H 0.1233 0.6560 3.3715
C -0.4722 -0.9213 -2.6465
H -0.7320 -1.2631 -3.6387
H -1.4946 -3.3922 0.3889
Cl -2.6378 -2.3229 -1.8790
C 1.5385 1.2779 1.4228
H -2.3058 1.0769 3.3059
C -0.9886 -0.9216 -0.2753
H -0.8182 2.7482 1.6118
C 0.6236 -0.1282 -2.4400

Structure: COc1c(Cl)cc(CCl)c2cccc(CCO)c12

19
C5H6ClN3O3S
C 0.4303 0.6574 0.3510
C 1.4357 -0.4317 2.2169
C 1.0082 0.7486 1.6029
H 0.4614 -2.9226 -2.0186
H -1.2316 2.5590 1.0486
N 1.3216 -1.6312 1.6666
N -0.4534 -2.4942 -1.9904
O 0.0391 1.7158 -0.3761
H -1.0669 -2.9475 -1.3281
S -0.3826 -0.8907 -1.7838
C 0.3465 -0.6473 -0.1650
C -1.2359 2.2691 -0.0008
O 0.5380 -0.3773 -2.7360
N 0.7699 -1.7335 0.4554
H -2.0191 1.5427 -0.2046
Cl 1.2330 2.2571 2.3802
O -1.7237 -0.4184 -1.6862
H 1.8957 -0.3995 3.1946
H -1.3663 3.1441 -0.6267

Structure: COc1c(Cl)cnnc1S(N)(=O)=O

30
C11H14ClNO2S
H 0.8261 1.7211 -2.7928
H -1.2504 -1.8865 2.4479
C -0.8875 2.9157 -1.0127
C -0.8598 1.4523 -1.4585
H 1.2865 -1.9729 3.6339
H -1.3754 3.0166 -0.0426
H 0.1240 3.3098 -0.9329
H 2.9594 -2.5744 3.6592
C -0.7985 -1.9972 1.4645
C 2.1292 -2.2964 3.0204
N 1.2481 1.0236 -0.2718
C -2.2833 0.9070 -1.5297
Cl 3.6616 1.0059 0.7067
C 2.0405 0.4092 0.5673
H -0.1796 0.3198 -3.1830
H 1.8293 -3.1437 2.4054
C -0.1976 1.3531 -2.8346
H -1.4411 3.5129 -1.7382
C -0.4346 -0.4283 0.2778
S -0.7343 -3.7393 1.0981
O 2.5971 -1.2231 2.2117
C 1.6871 -0.7046 1.3769
C 0.3870 -1.0997 1.1708
H -0.0279 -3.6013 -0.0311
H -2.7829 0.9694 -0.5630
C -0.0418 0.6563 -0.4688
H -2.8592 1.4901 -2.2484
O -1.5693 -1.2091 0.4740
H -0.7556 1.9488 -3.5581
H -2.2970 -0.1352 -1.8483

Structure: COc1c(Cl)nc(C(C)(C)C)c2c1[C@H](S)O2

34
C15H14ClNO2S
S -1.3937 -0.7630 -1.1176
H 2.7061 5.5309 -1.8186
C 0.8000 1.0912 0.5016
H 2.9130 1.3002 -1.2712
C 1.2473 4.6945 -0.4817
C -2.7587 0.0346 -0.2399
H -0.0687 3.5670 0.7983
C 0.5964 -1.4016 0.6872
C 2.9256 3.4057 -1.6353
C 1.3975 -0.2633 0.1378
H 0.7839 5.6465 -0.2651
O -2.6652 -3.0361 0.3958
H 1.4762 -0.3286 -0.9472
C 0.7653 3.5384 0.1122
Cl -1.6471 -4.7471 2.5808
H -3.7658 -4.1938 -0.8429
C -0.6905 -1.6903 0.2129
O -0.0851 1.1844 1.3261
H -3.4509 -0.7148 0.1307
H 2.4155 -0.2985 0.5341
H -3.2535 0.6701 -0.9708
H -2.3607 0.6402 0.5700
C 1.3561 2.3038 -0.1674
N 0.4254 -3.1940 2.2858
H 2.0813 -1.9928 2.1172
C 2.4395 2.2446 -1.0447
H 3.7668 3.3539 -2.3115
C -2.7175 -4.0676 -0.5926
C 1.0942 -2.1870 1.7167
H -2.1592 -3.7665 -1.4790
C 2.3292 4.6294 -1.3566
C -1.4000 -2.7414 0.7942
H -2.3203 -5.0002 -0.1923
C -0.7824 -3.4487 1.8333

Structure: COc1c(Cl)ncc(CC(=O)c2ccccc2)c1SC

21
C5H6BClN4O4
O 0.9399 0.8989 -0.8352
C 0.3601 -0.1066 -1.4947
O -1.5090 0.9407 3.3143
N -1.6678 -1.1618 -2.1976
Cl 2.6774 -0.9384 -2.6441
H 0.5231 -0.1954 4.0914
O -0.7013 0.0629 1.2131
B -0.6029 0.2467 2.5897
C -1.9078 0.5469 -0.5825
N 0.3185 -1.9014 -3.0692
C 0.9847 -0.9958 -2.3704
H -2.2087 1.2725 2.7428
N -1.8078 0.7200 0.6777
C 2.0355 0.5911 0.0489
H 1.9250 -0.4119 0.4531
O 0.4962 -0.3238 3.1425
C -1.0208 -0.2683 -1.4390
H 1.9673 1.3108 0.8570
N -1.0001 -1.9726 -2.9861
H 2.9804 0.6938 -0.4743
H -2.7819 0.9919 -1.0375

Structure: COc1c(Cl)nnnc1/C=N\OB(O)O

29
C12H9BBrFO5
C 0.1792 0.8570 -1.7688
C 1.2292 -0.3373 0.5308
H -3.9988 -0.5109 -0.5384
H 1.0772 0.4012 3.0433
C 2.0383 0.0340 2.6806
C -2.0717 0.1496 -1.1659
C 1.5362 0.9450 -1.5567
Br -0.5742 -2.1492 2.6336
H 2.6600 0.8707 2.3610
O -4.3430 -2.4876 1.0695
C 2.0062 0.3340 -0.3837
C -0.6881 0.1890 -0.8756
H 4.1428 1.3960 -1.6706
C -2.9413 -0.4761 -0.3241
O 1.8427 2.2439 -3.6692
H -5.0033 -2.7881 1.7076
O -3.6201 -1.4605 2.9259
F 3.3302 0.4106 -0.1130
O 3.8034 1.8175 -2.4622
B 2.4566 1.6934 -2.5875
O 1.8490 -0.8880 1.6078
C -2.4636 -1.1005 0.8510
H -0.2456 1.3155 -2.6517
H 2.4724 2.6798 -4.2474
C -0.1777 -0.4429 0.3007
H -2.4233 0.6277 -2.0695
C -3.4954 -1.6927 1.7550
H 2.5385 -0.5167 3.4707
C -1.1158 -1.1145 1.1467

Structure: COc1c(F)c(B(O)O)cc2ccc(C(=O)O)c(Br)c12